Bond strengths of O=C1OC(F)CC1Cl, computed (isolated molecules, 298.15 K, machine-learned potential, ±0.5 kcal/mol)

{"bond": "C-Cl", "radicals_formed": "O=C1[CH]CC(F)O1 + [Cl] (chlorine atom)", "bond_dissociation_enthalpy_kcal_per_mol": 74.8}
{"bond": "C-H", "radicals_formed": "O=C1OC(F)C[C]1Cl + [H] (hydrogen atom)", "bond_dissociation_enthalpy_kcal_per_mol": 90.4}
{"bond": "C-H", "radicals_formed": "O=C1OC(F)[CH]C1Cl + [H] (hydrogen atom)", "bond_dissociation_enthalpy_kcal_per_mol": 101.3}
{"bond": "C-H", "radicals_formed": "O=C1O[C](F)CC1Cl + [H] (hydrogen atom)", "bond_dissociation_enthalpy_kcal_per_mol": 102.4}
{"bond": "C-F", "radicals_formed": "O=C1O[CH]CC1Cl + [F] (fluorine atom)", "bond_dissociation_enthalpy_kcal_per_mol": 117.4}